Isomers of C7H7Br (computed, isolated molecules, 298.15 K, from a machine-learned potential, ±1.5 kJ/mol):

isomer: ΔH relative to the lowest isomer listed (kJ/mol)
C#C/C=C\[C@H]1C[C@H]1Br: 316
BrCc1ccccc1: 6
Cc1ccccc1Br: 0